Conformers, computed (isolated molecules, atoms numbered as in the SMILES, hydrogens last, from a machine-learned potential, ±0.1 kcal/mol)

C#C[C@@H]1CCC(=O)[C@@H](NC(C)=O)C1:

conformer  shape                                   ΔE (kcal/mol)
1          C6-C8-N9-C10 -161°; C8-N9-C10-C11 174°  0.00
2          C6-C8-N9-C10 58°; C8-N9-C10-C11 -166°   3.46
3          C6-C8-N9-C10 -161°; C8-N9-C10-C11 173°  4.76
4          C6-C8-N9-C10 -161°; C8-N9-C10-C11 172°  5.22

C#C[C@@H]1CCC(=O)[C@H](NC(C)=O)C1:

conformer  shape                                   ΔE (kcal/mol)
1          C6-C8-N9-C10 158°; C8-N9-C10-C11 -174°  0.00
2          C6-C8-N9-C10 160°; C8-N9-C10-C11 -171°  3.64
3          C6-C8-N9-C10 159°; C8-N9-C10-C11 6°     5.42
4          C6-C8-N9-C10 70°; C8-N9-C10-C11 18°     6.25

C#C[C@@H]1CCC(=O)[C@@H](OC(C)=O)C1:

conformer  shape                                   ΔE (kcal/mol)
1          C6-C8-O9-C10 -74°; C8-O9-C10-C11 173°   0.00
2          C6-C8-O9-C10 -75°; C8-O9-C10-C11 175°   0.40
3          C6-C8-O9-C10 60°; C8-O9-C10-C11 -171°   1.87
4          C6-C8-O9-C10 -157°; C8-O9-C10-C11 179°  2.40
5          C6-C8-O9-C10 -64°; C8-O9-C10-C11 -178°  2.94